Distorted molecules, computed positions (Å) and forces (eV/Å, ±0.009). Atoms in the order of the SMILES, hydrogens last

CC(=O)C[C@H](O)/C=C/C(=O)C1CC1

Energy above the relaxed shape: 0.337 eV

atom x y z Fx Fy Fz
C1 -1.724 4.440 1.558 -0.278 0.012 0.378
C2 -0.504 3.642 1.278 -1.458 -1.927 -0.458
O3 0.587 4.107 1.217 2.000 1.078 0.011
C4 -0.726 2.150 1.006 -0.341 -0.135 -0.193
C5 0.561 1.358 0.800 0.166 0.252 2.613
O6 1.274 1.816 -0.259 1.369 1.541 -1.762
C7 0.299 -0.100 0.664 -0.755 0.087 0.966
C8 0.658 -0.822 -0.390 -0.103 -0.756 0.756
C9 0.331 -2.267 -0.430 -1.609 -0.538 0.855
O10 -0.406 -2.791 0.436 1.493 0.689 -1.483
C11 0.816 -3.013 -1.617 -0.775 -0.816 0.817
C12 1.064 -4.509 -1.403 -0.180 0.849 0.133
C13 -0.121 -4.095 -2.148 -0.995 -0.013 -0.869
H14 -2.188 4.038 2.476 0.129 0.430 -0.288
H15 -1.435 5.486 1.640 -0.287 -0.061 0.170
H16 -2.444 4.291 0.753 0.002 0.083 0.011
H17 -1.338 2.037 0.102 -0.006 0.174 0.063
H18 -1.310 1.706 1.811 -0.081 0.060 0.152
H19 1.170 1.523 1.746 -0.547 -0.374 -0.651
H20 1.560 2.745 -0.088 -0.509 -1.152 0.006
H21 -0.261 -0.589 1.493 0.434 0.369 -0.739
H22 1.245 -0.390 -1.154 0.384 0.342 -0.777
H23 1.406 -2.474 -2.321 0.386 0.160 -0.319
H24 1.907 -4.896 -1.889 0.827 -0.558 -0.713
H25 0.904 -4.847 -0.413 -0.074 -0.165 0.800
H26 -0.165 -4.256 -3.237 0.175 0.232 0.682
H27 -1.097 -4.183 -1.649 0.634 0.137 -0.159

FC(F)c1ccc(Oc2ccccc2)o1

Energy above the relaxed shape: 4.101 eV

atom x y z Fx Fy Fz
F1 3.480 -1.937 -2.743 -0.365 0.244 1.518
C2 2.923 -1.879 -1.503 3.143 -3.077 1.937
F3 3.088 -3.243 -0.852 -0.076 2.077 -1.454
C4 1.553 -1.647 -1.551 -3.782 0.350 -3.023
C5 0.728 -1.575 -2.624 -3.897 0.042 2.292
C6 -0.820 -1.367 -2.104 9.451 -0.429 3.818
C7 -0.395 -1.147 -0.760 -4.729 0.648 -0.815
O8 -1.280 -0.766 0.300 0.980 -2.943 -2.120
C9 -1.177 0.396 0.963 -0.906 -2.907 0.597
C10 -1.919 0.514 2.101 -1.658 -1.264 2.333
C11 -1.886 1.604 2.945 1.797 2.254 -4.274
C12 -1.155 2.761 2.248 -2.838 0.310 7.003
C13 -0.457 2.536 1.163 3.390 4.236 -1.187
C14 -0.347 1.315 0.640 4.530 1.347 -7.847
O15 0.848 -1.465 -0.441 -0.078 0.783 2.323
H16 3.436 -1.290 -0.726 0.358 0.115 -1.021
H17 0.961 -1.681 -3.611 0.744 -0.275 -2.267
H18 -1.528 -1.016 -2.722 -2.699 0.973 -1.435
H19 -2.473 -0.389 2.328 -0.194 0.121 0.344
H20 -2.474 1.667 3.823 -0.170 0.232 0.622
H21 -1.050 3.732 2.864 -0.386 -1.553 -1.408
H22 0.200 3.391 0.771 -1.150 -1.393 0.466
H23 0.241 1.223 -0.504 -1.466 0.109 3.600